Calculated geometry (gas phase, Å, at the energy minimum)

C=C[C@@]1(SC)CCCN1, C7H13NS:

Rotational constants (GHz): 1.679, 1.348, 1.039

22
C=C[C@@]1(SC)CCCN1
S -0.1970 -1.1354 1.4592
H 2.3128 0.8559 -1.2200
H 1.0521 -3.1348 1.4356
H -3.0087 0.2656 0.1732
C -2.2019 0.7550 -0.3668
H 1.5307 1.1704 1.7300
C 2.4160 1.0967 -0.1716
H -1.7544 -1.2659 -1.0162
H -0.7994 2.2752 0.3297
H 3.3539 1.5170 0.1609
H 1.9903 -1.8161 0.7118
C -1.1058 1.2631 0.5900
H -2.6302 1.5804 -0.9304
C -1.4877 -0.2425 -1.2950
C 1.0062 -2.2792 0.7663
H -1.7293 -0.0926 -2.3453
H 0.7014 -2.6291 -0.2191
C 1.4120 0.9117 0.6847
C 0.0817 0.3283 0.3336
H 0.5354 -0.7135 -1.3804
N -0.0692 0.0335 -1.0660
H -1.4090 1.2564 1.6356

O=C(Nc1ncn[nH]1)[C@@H]1CCN[C@@H]2c3c[nH]nc3O[C@@H]21, C11H13N7O2:

Rotational constants (GHz): 0.660, 0.207, 0.164

33
O=C(Nc1ncn[nH]1)[C@@H]1CCN[C@@H]2c3c[nH]nc3O[C@@H]21
H -4.4305 2.7444 -0.2622
H -1.5307 -0.7763 3.1645
H 1.2227 -0.0119 -1.1804
N 4.2106 -1.2541 -0.6414
C -2.4781 1.6357 -0.0885
H -2.3842 -2.0732 2.3440
O -0.5814 0.5532 -0.8598
H -3.8683 2.6623 -2.7249
C 4.6451 -0.9508 -2.6521
C -1.8716 1.0204 1.1296
C -3.5498 2.2762 -0.6634
N -2.5861 -0.2068 1.4669
C 0.3532 -0.2774 1.2693
H 5.1727 -0.9359 -3.5888
H 0.0932 -2.2729 2.0164
N 1.9581 -0.3902 -0.5989
C 1.7269 -0.6249 0.7212
H 4.2877 -1.5142 0.3272
N -3.3187 2.2389 -2.0018
O 2.5674 -1.1266 1.4535
C -1.6975 1.2568 -1.1825
N 3.3709 -0.4886 -2.5145
C -0.4248 0.8187 0.5689
H 0.1026 1.7741 0.6466
C 3.1455 -0.7019 -1.2352
C -1.7744 -1.1864 2.1801
C -0.4862 -1.5445 1.4490
H -2.9375 -0.6196 0.6112
H -1.8207 1.6607 2.0114
H -0.7210 -1.9808 0.4751
N -2.1609 1.6105 -2.3567
N 5.2010 -1.4236 -1.5549
H 0.5648 0.1089 2.2709